Bonds broken and formed, calculated (isolated molecules, 298.15 K, bond dissociation enthalpies in kJ/mol, ±3 kJ/mol)

CC(=O)COC(=O)c1cccc(N(C)C)c1 + hydrogen sulfide, S -> methanethiol, CS + CN(C)c1cccc(C(=O)OCC=O)c1; broken C-C in CC(=O)COC(=O)c1cccc(N(C)C)c1 357.5, S-H in hydrogen sulfide, S 380.5; formed C-S in methanethiol, CS 311.1, C-H in CN(C)c1cccc(C(=O)OCC=O)c1 374.8; ΔH 738.0 - 685.9 = 52.1 kJ/mol